Distorted molecules: calculated positions (Å), displacements from the relaxed shape (Å), forces (eV/Å, ±0.009) and work on the way back, half of force times distance (eV); atoms in the order of the SMILES, hydrogens last

**OC[C@H]1CCC=C[C@H]1C(F)F**

atom x y z dx dy dz Fx Fy Fz work
O1 -0.527 1.812 -2.353 0.004 0.021 -0.002 1.439 -0.876 -1.150 0.005
C2 0.553 1.353 -1.562 0.010 0.037 0.000 -0.262 -0.721 0.374 0.015
C3 0.207 0.042 -0.806 -0.008 0.005 -0.004 0.332 0.303 0.155 0.001
C4 1.415 -0.487 -0.019 -0.015 -0.039 -0.003 0.311 1.847 -0.334 0.038
C5 1.217 -1.847 0.511 0.009 0.014 0.004 -0.150 -1.639 0.063 0.012
C6 -0.161 -2.045 1.057 0.003 -0.017 -0.029 1.137 -1.280 0.780 -0.001
C7 -1.135 -1.192 0.899 0.021 -0.041 -0.020 -2.113 1.746 -0.160 0.056
C8 -1.038 0.096 0.096 -0.015 -0.016 -0.009 0.872 0.328 0.739 0.012
C9 -1.049 1.311 1.032 -0.012 0.006 -0.009 0.160 -0.629 0.869 0.007
F10 -2.109 1.252 1.911 -0.025 0.038 0.010 0.435 -0.291 -0.315 0.013
F11 -1.268 2.445 0.329 -0.038 -0.024 -0.014 0.179 0.412 -0.302 0.006
H12 -1.128 2.245 -1.801 -0.004 -0.027 -0.031 -1.295 0.966 1.239 0.030
H13 0.920 2.123 -0.868 0.021 0.030 0.011 -0.148 -0.108 -0.143 0.004
H14 1.355 1.116 -2.254 -0.001 0.016 0.000 0.121 0.064 -0.062 0.000
H15 -0.005 -0.716 -1.552 0.018 0.006 0.002 -0.215 -0.068 -0.363 0.003
H16 1.625 0.196 0.802 0.002 -0.030 -0.022 -0.033 0.169 0.226 0.005
H17 2.299 -0.417 -0.651 -0.019 -0.002 -0.002 0.091 -0.177 -0.117 0.001
H18 1.317 -2.569 -0.310 -0.024 0.015 -0.006 0.252 -0.048 0.149 0.004
H19 1.965 -2.117 1.279 0.008 -0.004 0.018 -0.291 0.139 -0.392 0.005
H20 -0.338 -2.952 1.645 0.017 -0.027 -0.017 0.060 0.333 -0.228 0.002
H21 -2.106 -1.336 1.379 0.009 -0.001 -0.003 0.332 -0.207 -0.164 -0.002
H22 -1.906 0.266 -0.510 0.009 0.045 0.008 -0.644 -0.302 -0.411 0.011
H23 -0.127 1.424 1.644 0.002 0.001 0.015 -0.568 0.039 -0.457 0.004

Sum of the work: 0.229 eV. Energy above the relaxed shape: 0.227 eV

**CC(C)c1ccc(CCl)cc1**

atom x y z dx dy dz Fx Fy Fz work
C1 0.271 1.779 -2.320 -0.027 0.125 0.019 3.087 -5.273 0.842 0.363
C2 -0.117 1.863 -0.842 0.047 0.053 0.049 -3.212 -4.287 -3.003 0.263
C3 -1.565 2.318 -0.802 0.054 0.044 0.035 -2.240 -1.009 -0.710 0.095
C4 0.058 0.448 -0.144 0.017 -0.087 -0.036 2.529 6.356 1.734 0.286
C5 0.905 0.528 1.037 0.006 0.023 0.048 -1.030 0.038 -2.504 0.063
C6 1.137 -0.568 1.726 0.041 0.096 0.010 -2.253 -5.805 -0.118 0.325
C7 0.397 -1.863 1.341 -0.039 -0.028 -0.016 0.566 4.797 -1.190 0.069
C8 0.558 -3.035 2.103 -0.098 0.060 -0.023 1.989 -2.533 2.580 0.203
Cl9 2.010 -4.043 1.508 -0.016 0.005 0.058 -0.310 0.149 -0.139 0.001
C10 -0.425 -1.800 0.221 -0.001 0.013 -0.040 1.875 -1.103 2.973 0.068
C11 -0.550 -0.649 -0.481 0.069 -0.005 -0.021 -2.935 -1.622 -2.563 0.070
H12 -0.253 0.941 -2.851 0.053 0.031 0.007 -0.203 0.930 0.534 -0.011
H13 1.383 1.283 -2.384 0.045 -0.053 0.004 -2.195 1.697 0.090 0.094
H14 0.211 2.634 -2.874 0.011 0.035 0.001 -0.100 2.321 -1.208 -0.039
H15 0.465 2.522 -0.392 0.012 -0.057 0.026 2.618 2.838 2.201 0.037
H16 -1.797 3.261 -1.351 -0.064 0.032 -0.003 0.549 -0.480 0.606 0.026
H17 -1.949 2.348 0.213 0.008 -0.043 0.021 0.048 0.448 0.204 0.007
H18 -2.292 1.553 -1.299 -0.018 0.001 0.027 1.496 0.997 0.596 0.005
H19 1.427 1.394 1.306 0.009 -0.015 0.026 0.353 1.378 0.060 0.008
H20 1.745 -0.711 2.567 -0.026 -0.044 0.005 0.925 0.432 1.055 0.019
H21 0.893 -2.908 3.149 -0.021 -0.012 -0.013 -0.300 0.560 -0.527 -0.003
H22 -0.218 -3.770 2.190 -0.008 -0.021 0.104 -0.681 0.001 -0.642 0.031
H23 -0.935 -2.678 -0.004 0.005 0.041 0.026 -0.991 -1.259 -0.721 0.038
H24 -1.298 -0.697 -1.274 -0.001 -0.045 0.031 0.411 0.425 -0.150 0.012

Sum of the work: 2.029 eV. Energy above the relaxed shape: 2.041 eV

**CS(=O)(=O)[C@H]1CC[C@@H](CO)C1=O**

atom x y z dx dy dz Fx Fy Fz work
C1 1.934 0.714 2.288 0.015 -0.029 0.010 -1.160 2.760 -0.700 0.052
S2 0.274 0.127 2.036 0.007 -0.056 0.002 -0.379 3.491 -0.738 0.100
O3 -0.138 -0.580 3.186 -0.005 -0.010 0.001 -0.245 -1.133 0.849 -0.007
O4 -0.539 1.273 1.614 -0.006 -0.017 0.022 0.895 -1.310 0.259 -0.011
C5 0.407 -0.928 0.636 0.010 0.033 -0.020 0.468 -1.974 0.583 0.036
C6 -0.929 -1.612 0.381 0.037 0.002 -0.019 -1.945 0.179 0.774 0.043
C7 -1.683 -0.679 -0.636 -0.029 0.016 -0.014 1.744 -0.389 0.187 0.030
C8 -0.511 -0.179 -1.519 0.013 0.026 0.007 -0.365 -1.441 -0.727 0.024
C9 -0.732 1.128 -2.220 0.018 -0.014 -0.023 -0.765 1.324 1.181 0.030
O10 0.254 1.454 -3.139 -0.015 -0.002 -0.018 1.694 0.021 0.099 0.014
C11 0.691 -0.186 -0.624 -0.002 -0.008 0.000 1.992 1.810 -0.605 0.009
O12 1.768 0.386 -0.854 0.030 -0.002 0.002 -1.680 -0.921 0.179 0.024
H13 1.835 1.531 3.071 -0.021 0.036 0.010 0.076 -1.098 -0.887 0.025
H14 2.283 1.183 1.326 -0.007 0.012 -0.025 -0.255 -0.662 1.004 0.016
H15 2.534 -0.068 2.623 0.005 0.026 0.019 1.066 -1.234 0.487 0.009
H16 1.224 -1.643 0.898 0.025 0.011 -0.007 -0.514 0.482 -0.301 0.003
H17 -1.550 -1.753 1.311 -0.012 -0.008 -0.005 0.795 0.185 -0.772 0.004
H18 -0.790 -2.611 -0.025 0.007 -0.010 0.006 0.173 0.050 -0.201 0.000
H19 -2.432 -1.215 -1.193 0.000 -0.001 -0.017 -0.231 -0.070 -0.161 -0.001
H20 -2.105 0.172 -0.125 -0.002 0.018 -0.017 -0.254 0.125 0.242 0.001
H21 -0.291 -0.952 -2.305 0.018 -0.005 0.000 -0.152 0.454 0.526 0.003
H22 -1.684 1.110 -2.763 -0.001 -0.006 -0.005 0.182 -0.065 0.116 0.000
H23 -0.828 1.916 -1.406 0.014 0.004 0.017 0.043 -0.630 -0.844 0.008
H24 1.127 1.413 -2.672 0.025 -0.015 -0.034 -1.181 0.044 -0.546 0.006

Sum of the work: 0.415 eV. Energy above the relaxed shape: 0.420 eV

**CC(C)(C)C[C@H](Cl)c1ccc(F)cc1**

atom x y z dx dy dz Fx Fy Fz work
C1 -1.006 -1.010 1.010 -0.009 -0.013 0.026 3.013 -0.202 -1.438 0.031
C2 -1.372 -1.004 -0.535 0.044 -0.100 -0.051 -4.410 2.916 1.562 0.283
C3 -2.479 0.345 -0.690 -0.104 0.073 -0.023 4.317 -0.153 1.349 0.246
C4 -2.238 -2.200 -0.893 -0.095 -0.002 -0.037 5.489 -1.004 4.150 0.336
C5 -0.321 -0.875 -1.535 -0.107 -0.087 -0.094 8.068 2.030 11.251 1.049
C6 0.507 0.503 -1.351 -0.026 -0.038 0.116 -2.992 -0.082 -5.568 0.282
Cl7 1.626 0.572 -2.870 -0.062 0.081 -0.009 -0.006 -0.311 0.681 0.015
C8 1.199 0.813 -0.185 -0.087 -0.075 0.032 -0.431 3.846 2.140 0.091
C9 0.894 1.935 0.560 -0.103 -0.129 0.094 0.644 2.169 0.344 0.157
C10 1.638 2.326 1.738 -0.001 -0.049 0.076 -6.059 3.325 -4.054 0.232
C11 2.578 1.597 2.121 -0.001 0.108 -0.028 6.938 -8.605 3.151 0.512
F12 3.096 1.698 3.375 -0.108 -0.075 0.072 0.159 0.916 -0.071 0.045
C13 3.027 0.314 1.465 0.119 -0.005 -0.019 -5.328 6.814 -2.714 0.308
C14 2.302 0.234 0.220 0.046 0.208 -0.076 5.183 -7.236 3.332 0.760
H15 -1.890 -1.178 1.603 -0.016 0.021 0.002 -0.155 0.185 0.226 -0.003
H16 -0.278 -1.893 1.155 0.008 -0.082 0.019 -1.126 1.033 0.015 0.047
H17 -0.359 -0.085 1.335 0.181 -0.007 -0.008 -1.804 -1.711 -0.516 0.155
H18 -2.732 0.545 -1.712 -0.076 0.154 0.003 -0.366 -0.179 -0.501 0.001
H19 -1.850 1.276 -0.309 0.088 0.068 0.010 -1.708 -1.773 -0.494 0.138
H20 -3.294 0.076 -0.044 -0.007 -0.028 0.048 -0.466 0.331 0.118 0.000
H21 -3.031 -2.285 -0.256 -0.042 0.082 -0.068 -1.865 -0.539 1.993 0.051
H22 -1.482 -3.045 -0.786 -0.009 0.010 -0.010 -1.434 0.294 -0.102 -0.008
H23 -2.596 -2.200 -1.792 -0.078 -0.044 0.087 -1.730 0.266 -5.511 0.178
H24 0.562 -1.617 -1.215 0.064 -0.029 0.006 -1.917 0.865 -1.179 0.077
H25 -0.624 -0.997 -2.385 -0.048 -0.033 0.072 -2.977 -1.211 -9.532 0.252
H26 -0.062 1.422 -1.656 0.087 0.071 0.059 -0.204 -1.213 0.566 0.035
H27 0.285 2.721 0.133 0.030 -0.024 0.063 -0.688 -0.287 0.191 0.001
H28 1.345 3.215 2.243 -0.075 -0.066 0.036 -0.118 0.416 0.390 0.002
H29 3.628 -0.398 1.865 -0.034 -0.062 -0.032 1.828 -1.630 0.914 -0.005
H30 2.495 -0.785 -0.172 -0.013 0.092 0.070 0.142 0.729 -0.692 -0.008

Sum of the work: 5.261 eV. Energy above the relaxed shape: 5.170 eV